## Conformers (calculated, isolated molecules, atoms numbered as in the SMILES, hydrogens last, machine-learned potential, ±0.4 kJ/mol)

### OCC[C@@H]1CCC[C@@H](N[C@@]23CCNC[C@H]2CCN3)[C@@H]1B(O)O

| conformer | shape | ΔE (kJ/mol) |
| --- | --- | --- |
| 1 | H23-O1-C2-C3 53°; O1-C2-C3-C4 176°; C2-C3-C4-C5 -80°; C7-C8-N9-C10 -171°; C8-N9-C10-C11 41°; C3 on C4 equatorial; N9 on C8 axial; B20 on C19 axial; N9 on C10 axial; N18 on C10 equatorial; C16 on C15 equatorial | 0.00 |
| 2 | H23-O1-C2-C3 -82°; O1-C2-C3-C4 55°; C2-C3-C4-C5 174°; C7-C8-N9-C10 -173°; C8-N9-C10-C11 34°; hydrogen bond O1-H···N18 1.93 Å | 4.22 |
| 3 | H23-O1-C2-C3 -65°; O1-C2-C3-C4 -57°; C2-C3-C4-C5 -64°; C7-C8-N9-C10 -133°; C8-N9-C10-C11 69° | 31.15 |
| 4 | H23-O1-C2-C3 -59°; O1-C2-C3-C4 -178°; C2-C3-C4-C5 -74°; C7-C8-N9-C10 -73°; C8-N9-C10-C11 93° | 32.38 |

### OCC[C@@H]1CCC[C@@H](N[C@]23CCNC[C@H]2CCN3)[C@H]1B(O)O

| conformer | shape | ΔE (kJ/mol) |
| --- | --- | --- |
| 1 | H23-O1-C2-C3 -55°; O1-C2-C3-C4 -68°; C2-C3-C4-C5 -177°; C7-C8-N9-C10 -75°; C8-N9-C10-C11 -44°; hydrogen bond N9-H···O22 2.14 Å | 0.00 |
| 2 | H23-O1-C2-C3 -177°; O1-C2-C3-C4 -174°; C2-C3-C4-C5 -64°; C7-C8-N9-C10 -77°; C8-N9-C10-C11 -45°; hydrogen bond N9-H···O22 2.27 Å | 6.79 |
| 3 | H23-O1-C2-C3 -157°; O1-C2-C3-C4 -81°; C2-C3-C4-C5 -176°; C7-C8-N9-C10 -60°; C8-N9-C10-C11 -41°; hydrogen bond O22-H···O1 1.95 Å | 12.35 |
| 4 | H23-O1-C2-C3 -59°; O1-C2-C3-C4 -61°; C2-C3-C4-C5 75°; C7-C8-N9-C10 -70°; C8-N9-C10-C11 101°; hydrogen bond N9-H···O21 2.20 Å | 36.29 |

### OCC[C@@H]1CCC[C@@H](NO)C1

| conformer | shape | ΔE (kJ/mol) |
| --- | --- | --- |
| 1 | H12-O1-C2-C3 -61°; O1-C2-C3-C4 -57°; C2-C3-C4-C5 -62°; C7-C8-N9-O10 -166°; C8-N9-O10-H26 -127°; C3 on C4 equatorial; N9 on C8 axial | 0.00 |
| 2 | H12-O1-C2-C3 66°; O1-C2-C3-C4 -59°; C2-C3-C4-C5 -59°; C7-C8-N9-O10 179°; C8-N9-O10-H26 125°; C3 on C4 axial; N9 on C8 equatorial | 5.64 |
| 3 | H12-O1-C2-C3 -179°; O1-C2-C3-C4 -57°; C2-C3-C4-C5 -61°; C7-C8-N9-O10 55°; C8-N9-O10-H26 123°; C3 on C4 axial; N9 on C8 equatorial | 5.93 |
| 4 | H12-O1-C2-C3 -57°; O1-C2-C3-C4 -61°; C2-C3-C4-C5 77°; C7-C8-N9-O10 -165°; C8-N9-O10-H26 -126°; C3 on C4 equatorial; N9 on C8 axial | 6.23 |
| 5 | H12-O1-C2-C3 177°; O1-C2-C3-C4 78°; C2-C3-C4-C5 -65°; C7-C8-N9-O10 -57°; C8-N9-O10-H26 -124°; C3 on C4 equatorial; N9 on C8 axial | 6.49 |

### OCC[C@@H]1CCC[C@@H](Oc2cc(NCc3ccnnn3)cnn2)C1

| conformer | shape | ΔE (kJ/mol) |
| --- | --- | --- |
| 1 | H25-O1-C2-C3 -61°; O1-C2-C3-C4 -58°; C2-C3-C4-C5 -63°; C7-C8-O9-C10 -162°; C8-O9-C10-C11 -177°; C3 on C4 equatorial; O9 on C8 axial | 0.00 |
| 2 | H25-O1-C2-C3 65°; O1-C2-C3-C4 173°; C2-C3-C4-C5 -170°; C7-C8-O9-C10 -163°; C8-O9-C10-C11 -177°; C3 on C4 equatorial; O9 on C8 axial | 2.03 |
| 3 | H25-O1-C2-C3 174°; O1-C2-C3-C4 173°; C2-C3-C4-C5 -175°; C7-C8-O9-C10 -78°; C8-O9-C10-C11 177°; C3 on C4 equatorial; O9 on C8 axial | 6.54 |
| 4 | H25-O1-C2-C3 173°; O1-C2-C3-C4 172°; C2-C3-C4-C5 -175°; C7-C8-O9-C10 -163°; C8-O9-C10-C11 -177°; C3 on C4 equatorial; O9 on C8 axial | 10.05 |
| 5 | H25-O1-C2-C3 59°; O1-C2-C3-C4 179°; C2-C3-C4-C5 64°; C7-C8-O9-C10 -161°; C8-O9-C10-C11 -176°; C3 on C4 equatorial; O9 on C8 axial | 12.95 |

### OCC[C@@H]1CCC[C@H](Oc2cc(NCc3ccnnn3)cnn2)C1

| conformer | shape | ΔE (kJ/mol) |
| --- | --- | --- |
| 1 | H25-O1-C2-C3 -62°; O1-C2-C3-C4 -58°; C2-C3-C4-C5 -64°; C7-C8-O9-C10 81°; C8-O9-C10-C11 178°; C3 on C4 equatorial; O9 on C8 equatorial | 0.00 |
| 2 | H25-O1-C2-C3 -60°; O1-C2-C3-C4 -175°; C2-C3-C4-C5 -65°; C7-C8-O9-C10 159°; C8-O9-C10-C11 -180°; C3 on C4 equatorial; O9 on C8 equatorial | 1.72 |
| 3 | H25-O1-C2-C3 -179°; O1-C2-C3-C4 -59°; C2-C3-C4-C5 -63°; C7-C8-O9-C10 80°; C8-O9-C10-C11 -179°; C3 on C4 equatorial; O9 on C8 equatorial | 3.42 |
| 4 | H25-O1-C2-C3 63°; O1-C2-C3-C4 -62°; C2-C3-C4-C5 -61°; C7-C8-O9-C10 161°; C8-O9-C10-C11 177°; C3 on C4 equatorial; O9 on C8 equatorial | 10.23 |
| 5 | H25-O1-C2-C3 -59°; O1-C2-C3-C4 177°; C2-C3-C4-C5 -174°; C7-C8-O9-C10 80°; C8-O9-C10-C11 179°; C3 on C4 equatorial; O9 on C8 equatorial | 10.52 |

### OCC[C@@H]1CCC[C@]2(Br)CSC[C@H]12

| conformer | shape | ΔE (kJ/mol) |
| --- | --- | --- |
| 1 | H14-O1-C2-C3 -179°; O1-C2-C3-C4 -76°; C2-C3-C4-C5 -171°; C3 on C4 equatorial; Br9 on C8 axial; C10 on C8 equatorial; C12 on C13 axial | 0.00 |
| 2 | H14-O1-C2-C3 -67°; O1-C2-C3-C4 60°; C2-C3-C4-C5 -176°; C3 on C4 equatorial; Br9 on C8 axial; C10 on C8 equatorial; C12 on C13 axial | 0.74 |
| 3 | H14-O1-C2-C3 -180°; O1-C2-C3-C4 57°; C2-C3-C4-C5 -177°; C3 on C4 equatorial; Br9 on C8 axial; C10 on C8 equatorial; C12 on C13 axial | 0.77 |
| 4 | H14-O1-C2-C3 63°; O1-C2-C3-C4 55°; C2-C3-C4-C5 -178°; C3 on C4 equatorial; Br9 on C8 axial; C10 on C8 equatorial; C12 on C13 axial | 2.32 |
| 5 | H14-O1-C2-C3 -61°; O1-C2-C3-C4 178°; C2-C3-C4-C5 -175°; C3 on C4 equatorial; Br9 on C8 axial; C10 on C8 equatorial; C12 on C13 axial | 2.86 |